**Isomers, computed (gas phase, 298.15 K)**

C4H9NO2 (±0.7 kJ/mol):

isomer	relative enthalpy (kJ/mol)
CO/C=C\OCN	0.0
CO/C=C/OCN	2.8

C6H10ClNO (±0.8 kJ/mol):

isomer	relative enthalpy (kJ/mol)
NC(=O)[C@@H]1CC[C@@H](Cl)C1	0.0
NC(=O)[C@@H]1CC[C@H](Cl)C1	3.2

C11H20N2O2S (±1.1 kJ/mol):

isomer	relative enthalpy (kJ/mol)
O[C@@H]([C@H]1NCCO1)[C@@]12CCCN[C@H]1CCS2	0.0
O[C@@H]([C@H]1NCCO1)[C@@]12CCCN[C@@H]1CCS2	4.1
O[C@@H]([C@@H]1NCCO1)[C@]12CCCN[C@@H]1CCS2	5.2
O[C@@H]([C@@H]1NCCO1)[C@@]12CCCN[C@H]1CCS2	10.1

C13H22BrN3O (±1.2 kJ/mol):

isomer	relative enthalpy (kJ/mol)
CC(C)[C@@H](O)CNCc1cccc([C@@H](N)CBr)n1	0.0
CC(C)[C@@H](O)CNCc1cccc([C@H](N)CBr)n1	0.1

C7H8O4 (±0.9 kJ/mol):

isomer	relative enthalpy (kJ/mol)
CC(=O)C(=O)/C=C\[C@@H](O)C=O	0.0
CC(=O)C(=O)/C=C/[C@@H](O)C=O	0.5

C6H9NO5 (±2 kJ/mol):

isomer	relative enthalpy (kJ/mol)
CC(=O)NCC(C(=O)O)C(=O)O	0.0
CC(=O)OCNC(=O)CC(=O)O	17.3
COC(=O)COC(=N)CC(=O)O	120.1
NC(=O)[C@@H]1CO[C@H](C(=O)OO)C1	346.9

C9H7F3N2O2 (±3 kJ/mol):

isomer	relative enthalpy (kJ/mol)
O=C1N[C@@H](c2ccncc2)[C@@H]1OC(F)(F)F	0.0
Nc1cc2cocc2c(OC(F)(F)F)c1N	4.5
O=[N+]([O-])c1ccc(/C=N/CC(F)(F)F)cc1	228.7
O=[N+]([O-])[C@@H]1CN1c1ccc(C(F)(F)F)cc1	310.7

C13H13F3O2 (±3 kJ/mol):

isomer	relative enthalpy (kJ/mol)
C=C[C@@H](C)OC(=O)Cc1ccc(C(F)(F)F)cc1	0.0
C=C[C@@H](OC(=O)CC)c1ccc(C(F)(F)F)cc1	2.1
C=C(C)[C@@H](O)C(=O)Cc1ccc(C(F)(F)F)cc1	31.2
O=C(Cc1ccc(C(F)(F)F)cc1)[C@@H](O)C1CC1	70.1
C=C[C@@H](OC/C=C/c1ccccc1)OC(F)(F)F	123.4
C=C[C@@H](OC/C=C\O)c1ccc(C(F)(F)F)cc1	135.6
C=C(CO)CO/C=C\c1ccc(C(F)(F)F)cc1	137.9
C=C(CO/C=C\OC(F)(F)F)c1ccc(C)cc1	141.8
C=C[C@@H](OC/C=C/OC(F)(F)F)c1ccccc1	156.8
C=C[C@@H](OC/C=C/C(F)(F)F)Oc1ccccc1	165.3
C=C[C@@H](OC/C=C/Oc1ccccc1)C(F)(F)F	184.5
C=C(CO/C=C\OC)c1ccc(C(F)(F)F)cc1	190.3